**Tautomers (computed, gas phase, 298.15 K, ±0.02 eV)**

tautomer A: tautomer B, ΔH (A to B) (eV), ΔG (A to B) (eV)
C=C(O)OCN(C=O)CCO: CC(=O)OCN(C=O)CCO, -1.142, -1.159
C=C(O)OCN(C=O)Cc1ccncc1: CC(=O)OCN(C=O)Cc1ccncc1, -1.229, -1.219
CC(C)(C)CN(C=O)CC=C(O)O: CC(C)(C)CN(C=O)CCC(=O)O, -0.806, -0.838
CN(C=O)C=C(O)O: CN(C=O)CC(=O)O, -0.804, -0.848
CN(C=O)CC=C(O)O: CN(C=O)CCC(=O)O, -0.783, -0.818
COC(O)=CN(C=O)CC(C)(C)C: COC(=O)CN(C=O)CC(C)(C)C, -0.877, -0.909
COC(O)=CN(C=O)CC=C(O)O: COC(=O)CN(C=O)CCC(=O)O, -2.031, -2.033
COC(=O)CN(C=O)CC=C(O)O: COC(=O)CN(C=O)CCC(=O)O, -0.976, -0.991
COC(O)=CN(C=O)CCC(=O)O: COC(=O)CN(C=O)CCC(=O)O, -0.911, -0.916
COC(O)=CN(C=O)Cc1ccc(N)cc1: COC(=O)CN(C=O)Cc1ccc(N)cc1, -0.937, -0.968